## Conformers (computed, isolated molecules, atoms numbered as in the SMILES, hydrogens last, from a machine-learned potential, ±0.4 kJ/mol)

### C=C(NC[C@H]1S[C@H]1O)[C@@H]1N[C@@H]1NC(C)=O

conformer	shape	energy above the lowest (kJ/mol)
1	C1-C2-N3-C4 0°; C2-N3-C4-C5 -166°; N3-C4-C5-S6 -20°; S6-C7-O8-H23 -60°; C1-C2-C9-N10 -163°; hydrogen bond O8-H···O15 1.76 Å; hydrogen bond N12-H···O8 2.11 Å	0.0
2	C1-C2-N3-C4 9°; C2-N3-C4-C5 -77°; N3-C4-C5-S6 -123°; S6-C7-O8-H23 93°; C1-C2-C9-N10 166°	27.7
3	C1-C2-N3-C4 -139°; C2-N3-C4-C5 -180°; N3-C4-C5-S6 -36°; S6-C7-O8-H23 55°; C1-C2-C9-N10 116°	31.5
4	C1-C2-N3-C4 -30°; C2-N3-C4-C5 105°; N3-C4-C5-S6 -44°; S6-C7-O8-H23 47°; C1-C2-C9-N10 179°; hydrogen bond N3-H···N10 2.16 Å	33.1
5	C1-C2-N3-C4 -10°; C2-N3-C4-C5 165°; N3-C4-C5-S6 -36°; S6-C7-O8-H23 -82°; C1-C2-C9-N10 -45°; hydrogen bond N3-H···O8 2.10 Å	41.9

### C=C(NC[C@H]1S[C@@H]1O)[C@H]1N[C@H]1NC(C)=O

conformer	shape	energy above the lowest (kJ/mol)
1	C1-C2-N3-C4 -10°; C2-N3-C4-C5 -172°; N3-C4-C5-S6 77°; S6-C7-O8-H23 -29°; C1-C2-C9-N10 31°; hydrogen bond N3-H···O15 2.21 Å	0.0
2	C1-C2-N3-C4 -14°; C2-N3-C4-C5 -76°; N3-C4-C5-S6 -164°; S6-C7-O8-H23 -146°; C1-C2-C9-N10 10°; hydrogen bond O8-H···O15 1.86 Å	2.6
3	C1-C2-N3-C4 25°; C2-N3-C4-C5 65°; N3-C4-C5-S6 72°; S6-C7-O8-H23 82°; C1-C2-C9-N10 -156°; hydrogen bond N3-H···N10 2.18 Å	3.2
4	C1-C2-N3-C4 -14°; C2-N3-C4-C5 -178°; N3-C4-C5-S6 72°; S6-C7-O8-H23 -33°; C1-C2-C9-N10 161°	9.0
5	C1-C2-N3-C4 -15°; C2-N3-C4-C5 -72°; N3-C4-C5-S6 100°; S6-C7-O8-H23 77°; C1-C2-C9-N10 165°; hydrogen bond N3-H···N10 2.18 Å	10.9

### N#C[C@H](CC1CC1)C1CC1

conformer	shape	energy above the lowest (kJ/mol)
1	C2-C3-C4-C5 62°; C3-C4-C5-C6 152°; C2-C3-C8-C9 -153°	0.0
2	C2-C3-C4-C5 63°; C3-C4-C5-C6 -157°; C2-C3-C8-C9 -31°	0.8
3	C2-C3-C4-C5 -62°; C3-C4-C5-C6 -159°; C2-C3-C8-C9 -154°	1.8
4	C2-C3-C4-C5 174°; C3-C4-C5-C6 -149°; C2-C3-C8-C9 -30°	1.9
5	C2-C3-C4-C5 173°; C3-C4-C5-C6 160°; C2-C3-C8-C9 -30°	2.1